Bonds broken and formed (computed, gas phase, 298.15 K, bond dissociation enthalpies in kcal/mol, ±0.5 kcal/mol):

ClCN=CC=COc1ccccc1 + OO (hydrogen peroxide) -> OC=NCCl + OC=COc1ccccc1
Broken: C-C in ClCN=CC=COc1ccccc1 109.8, O-O in OO (hydrogen peroxide) 50.1
Formed: C-O in OC=NCCl 108.9, C-O in OC=COc1ccccc1 111.6
ΔH = 159.9 - 220.5 = -60.6 kcal/mol

CN(C)CN(C)C(=O)CN + Cl (hydrogen chloride) -> CN(C)CN(C)C(=O)CCl + N (ammonia)
Broken: C-N in CN(C)CN(C)C(=O)CN 82.9, Cl-H in Cl (hydrogen chloride) 103.0
Formed: C-Cl in CN(C)CN(C)C(=O)CCl 78.4, N-H in N (ammonia) 107.2
ΔH = 185.9 - 185.6 = 0.3 kcal/mol

CC(C)c1ccc(N)cc1 + Cl (hydrogen chloride) -> NCl + CC(C)c1ccccc1 (isopropylbenzene)
Broken: N-C in CC(C)c1ccc(N)cc1 103.8, Cl-H in Cl (hydrogen chloride) 103.0
Formed: N-Cl in NCl 61.3, C-H in CC(C)c1ccccc1 (isopropylbenzene) 112.9
ΔH = 206.8 - 174.2 = 32.6 kcal/mol

OCC1C=CC1 + OO (hydrogen peroxide) -> O (water) + OCC1C=C(O)C1
Broken: H-C in OCC1C=CC1 111.3, O-O in OO (hydrogen peroxide) 50.1
Formed: H-O in O (water) 118.6, C-O in OCC1C=C(O)C1 113.8
ΔH = 161.4 - 232.4 = -71.0 kcal/mol